## Geometry (computed, isolated molecules, Å, at the energy minimum)

25
C10H11N3O
C 1.1069 3.1866 -1.0421
N -1.4714 -0.8426 -0.7948
N 0.0911 3.9310 -0.6017
H -2.0125 1.4111 0.1754
H -0.4455 -2.4533 2.9997
H 0.4977 -3.9478 2.4923
C 0.8520 -0.9775 -1.5236
N 1.5912 -1.4655 -2.2681
H 1.2672 -2.7731 0.4226
H -1.7250 -0.7204 -1.7662
H 1.9772 3.7270 -1.3910
H 1.2571 -0.3531 1.1136
C 0.0196 -3.0217 2.2042
C -0.9912 3.2746 -0.1764
C 0.4699 -2.3225 1.0037
C -0.1096 -0.3930 -0.5540
C 0.3113 -0.8362 0.8637
C -0.0396 1.1271 -0.6275
H -1.5737 -1.8188 -0.5482
C 1.0935 1.7965 -1.0750
H -0.4557 -0.4720 1.5476
H -1.8104 3.8883 0.1751
H 1.9502 1.2580 -1.4565
C -1.1082 1.8900 -0.1684
O -0.7420 -3.0928 0.9957

Structure: N#C[C@@](N)(C[C@H]1CO1)c1ccncc1

18
C6H8N2O2
C -1.8473 1.5886 0.8004
H -1.9027 -1.0738 0.5500
C 0.9104 -0.3887 -1.0092
H -1.1403 1.2876 -1.1620
H 0.4867 -0.4372 -2.0067
C -0.7383 1.2216 -0.1467
C 2.1953 -1.0332 -0.7491
H -0.7898 -2.1077 -0.0566
H 2.7064 -1.5269 -1.5643
N -1.1853 -1.1812 -0.1564
C -0.1537 -0.1770 0.0540
O -2.3563 0.8249 1.5851
H 2.4311 -1.3695 0.2519
H 0.0521 1.9713 -0.0670
C 0.4706 -0.2569 1.3969
H -2.1947 2.6329 0.7309
N 0.9693 -0.3668 2.4346
O 2.0864 0.3920 -0.8857

Structure: N#C[C@@](N)(CC=O)[C@@H]1CO1

20
C6H8F2N2O2
C 0.9560 -0.1021 -0.5224
H -0.6563 1.1895 -1.2664
C -0.0048 -1.0735 0.1815
C 0.3126 2.1866 0.3309
C 0.7756 -2.2637 0.5988
H -0.0112 0.0202 1.9022
O -0.5137 3.2225 0.1125
N 1.3969 -3.1666 0.9672
H 1.3128 -0.5842 -1.4303
H 0.9579 1.7490 -1.6062
N -0.6825 -0.4188 1.2850
H -1.7140 -0.7069 -1.1168
H -0.4573 3.7912 0.8910
H -1.2245 -1.0875 1.8160
H 1.8171 0.0484 0.1276
C 0.3464 1.2532 -0.8494
O 0.9649 2.0717 1.3367
F -1.9073 -2.4227 -0.1392
C -1.1017 -1.5382 -0.7748
F -0.5671 -2.1680 -1.8441

Structure: N#C[C@@](N)(CCC(=O)O)C(F)F

30
C12H14N2O2
H 1.2233 3.0689 2.9664
H 2.2445 1.4438 4.5312
N -2.4746 1.6870 0.1671
N -1.3416 -1.5204 0.8085
H 0.9253 -1.1083 -0.5768
C 1.9921 -0.2205 3.1984
C 1.5258 -0.6413 1.9573
C 0.9435 0.2655 1.0704
C 1.8818 1.1154 3.5677
H 0.3972 2.3207 0.7704
C 0.8439 1.6056 1.4485
H -1.5519 0.8121 -2.5547
H 2.4439 -0.9341 3.8729
C -1.5659 -1.1348 -1.5631
C 1.3081 2.0278 2.6888
C -0.0246 -0.3862 -3.4278
H -2.1011 -0.5021 -3.5527
C -1.8576 0.7215 0.0019
C -1.0927 -0.5328 -0.2314
H -2.6252 -1.3720 -1.4562
H 1.0937 0.4604 -4.6590
H -2.3312 -1.7231 0.8725
H -1.0269 -2.0711 -1.6998
C 0.4123 -0.2020 -0.2576
O 0.7355 -1.3066 -3.2791
O 0.2383 0.6471 -4.2517
H 0.5894 0.5672 -1.0109
H -1.0436 -1.1663 1.7094
C -1.3758 -0.2403 -2.7800
H 1.6141 -1.6808 1.6693

Structure: N#C[C@@](N)(CCC(=O)O)Cc1ccccc1

29
C11H13N3O2
C -1.5158 -1.3465 1.1822
C -1.9979 -0.0640 0.5256
H 0.2509 2.0241 1.8309
C -1.5556 2.2577 -0.0500
N -2.0736 3.2213 -0.4275
H -0.8547 1.1908 -2.2526
C 1.0288 0.3153 -2.7344
C 1.3995 0.0684 0.0011
C -1.5637 -1.2881 2.6839
O -0.7525 -2.2044 3.2433
C -0.9060 1.0281 0.4738
N 3.1795 -0.7282 -3.1390
H -0.5099 -1.6163 0.8663
H -1.1384 1.4187 2.4645
H -0.8740 -2.1261 4.1981
O -2.2656 -0.5602 3.3392
N -0.3822 1.2348 1.8166
C 0.2155 0.6248 -0.4753
H 1.5479 -0.0322 1.0664
H -2.3145 -0.2636 -0.4969
H -2.8599 0.3204 1.0724
C 0.0478 0.7438 -1.8550
H 3.1677 -0.2953 -4.0470
H 4.1109 -0.7671 -2.7610
H 0.8780 0.4181 -3.8012
C 2.3881 -0.3611 -0.8762
H 3.3001 -0.7944 -0.4861
C 2.2162 -0.2443 -2.2551
H -2.1669 -2.1743 0.8930

Structure: N#C[C@@](N)(CCC(=O)O)c1ccc(N)cc1

27
C11H12N2O2
H -3.9587 1.7838 1.3571
C 2.7818 0.0920 -1.7299
C 0.6637 -2.2646 1.0226
H 3.8623 0.0720 -1.7400
C 0.6949 0.6942 -2.7580
H -1.4778 -2.0711 -0.4687
H 0.1448 1.1496 -3.5692
C -0.0440 -1.0430 0.5608
C 2.0932 -0.4846 -0.6711
H -0.6973 1.5828 0.4512
C -0.8322 1.2118 1.4655
H -0.3912 -0.5326 2.6312
O -2.7839 0.1785 2.4436
C -2.3004 1.0190 1.7286
N -1.4290 -1.3278 0.2164
H 1.0270 0.2266 1.9159
N 1.1873 -3.2259 1.3978
C 0.6981 -0.4728 -0.6447
O -3.0423 1.9506 1.1030
H -1.0779 0.1289 -1.6775
C 0.0021 0.1186 -1.6959
C 2.0833 0.6850 -2.7773
C -0.0133 -0.0391 1.7352
H -0.5104 2.0122 2.1349
H 2.6437 -0.9579 0.1318
H -1.9430 -1.6168 1.0398
H 2.6194 1.1306 -3.6029

Structure: N#C[C@@](N)(CCC(=O)O)c1ccccc1